# Conformers, computed (isolated molecules, atoms numbered as in the SMILES, hydrogens last, ±0.1 kcal/mol)

## O=C(N[C@@H]1COC[C@H]2NCC[C@@H]21)C1CCCCC1

conformer,shape,ΔE (kcal/mol)
1,O1-C2-N3-C4 -1°; C2-N3-C4-C5 -150°; O1-C2-C13-C14 -2°; N3 on C4 axial; N9 on C8 equatorial; C11 on C12 equatorial; C2 on C13 axial,0.00
2,O1-C2-N3-C4 -3°; C2-N3-C4-C5 -145°; O1-C2-C13-C14 33°; N3 on C4 axial; N9 on C8 equatorial; C11 on C12 equatorial; C2 on C13 axial,0.01
3,O1-C2-N3-C4 -1°; C2-N3-C4-C5 -147°; O1-C2-C13-C14 -50°,4.34
4,O1-C2-N3-C4 -1°; C2-N3-C4-C5 -149°; O1-C2-C13-C14 -133°,4.53
5,O1-C2-N3-C4 2°; C2-N3-C4-C5 -153°; O1-C2-C13-C14 58°,5.02

## O=C(N[C@@H]1COC[C@H]2NCC[C@H]21)C1CCCCC1

conformer,shape,ΔE (kcal/mol)
1,O1-C2-N3-C4 0°; C2-N3-C4-C5 -88°; O1-C2-C13-C14 65°,0.00
2,O1-C2-N3-C4 -5°; C2-N3-C4-C5 -81°; O1-C2-C13-C14 81°,0.80
3,O1-C2-N3-C4 9°; C2-N3-C4-C5 -166°; O1-C2-C13-C14 17°,0.97
4,O1-C2-N3-C4 0°; C2-N3-C4-C5 -124°; O1-C2-C13-C14 158°,1.12
5,O1-C2-N3-C4 -14°; C2-N3-C4-C5 -76°; O1-C2-C13-C14 88°,2.07

## O=C(N[C@@H]1COCCCO1)c1nnco1

conformer,shape,ΔE (kcal/mol)
1,O1-C2-N3-C4 6°; C2-N3-C4-C5 -151°; O1-C2-C11-N12 -175°,0.00
2,O1-C2-N3-C4 10°; C2-N3-C4-C5 -151°; O1-C2-C11-N12 -177°,1.65
3,O1-C2-N3-C4 4°; C2-N3-C4-C5 -80°; O1-C2-C11-N12 -177°,1.97
4,O1-C2-N3-C4 5°; C2-N3-C4-C5 -83°; O1-C2-C11-N12 -179°,2.05
5,O1-C2-N3-C4 -15°; C2-N3-C4-C5 51°; O1-C2-C11-N12 176°,2.91

## O=C(N[C@@H]1COCN1)c1c2c(cc3c(C(F)F)cccc13)CCN2

conformer,shape,ΔE (kcal/mol)
1,O1-C2-N3-C4 2°; C2-N3-C4-C5 -63°; O1-C2-C9-C10 35°; C13-C14-C15-F16 172°; hydrogen bond N24-H···O1 2.09 Å,0.00
2,O1-C2-N3-C4 -1°; C2-N3-C4-C5 65°; O1-C2-C9-C10 34°; C13-C14-C15-F16 58°; hydrogen bond N8-H···O1 2.20 Å; hydrogen bond N24-H···O1 2.09 Å,2.05
3,O1-C2-N3-C4 3°; C2-N3-C4-C5 -73°; O1-C2-C9-C10 139°; C13-C14-C15-F16 67°,2.27
4,O1-C2-N3-C4 -6°; C2-N3-C4-C5 -103°; O1-C2-C9-C10 34°; C13-C14-C15-F16 59°; hydrogen bond N24-H···O1 2.08 Å,2.37
5,O1-C2-N3-C4 4°; C2-N3-C4-C5 -106°; O1-C2-C9-C10 36°; C13-C14-C15-F16 -60°; hydrogen bond N24-H···O1 2.10 Å,3.83

## O=C(N[C@@H]1COc2nocc21)[C@@H]1N[C@@H]2NCCC[C@@H]21

conformer,shape,ΔE (kcal/mol)
1,O1-C2-N3-C4 -11°; C2-N3-C4-C5 -80°; O1-C2-C12-N13 164°; hydrogen bond N3-H···N13 2.15 Å,0.00
2,O1-C2-N3-C4 -3°; C2-N3-C4-C5 -61°; O1-C2-C12-N13 -177°,0.14
3,O1-C2-N3-C4 -3°; C2-N3-C4-C5 -67°; O1-C2-C12-N13 -177°; hydrogen bond N3-H···N13 2.18 Å,1.34
4,O1-C2-N3-C4 -2°; C2-N3-C4-C5 -67°; O1-C2-C12-N13 -176°,1.42
5,O1-C2-N3-C4 6°; C2-N3-C4-C5 -146°; O1-C2-C12-N13 -179°; hydrogen bond N3-H···N13 2.19 Å,1.74

## O=C(N[C@@H]1COc2nocc21)[C@@H]1N[C@@H]2NCCC[C@H]21

conformer,shape,ΔE (kcal/mol)
1,O1-C2-N3-C4 -3°; C2-N3-C4-C5 -71°; O1-C2-C12-N13 -173°; N13 on C14 equatorial; C12 on C19 equatorial,0.00
2,O1-C2-N3-C4 5°; C2-N3-C4-C5 177°; O1-C2-C12-N13 -170°; N13 on C14 equatorial; C12 on C19 equatorial; hydrogen bond N3-H···N13 2.22 Å,0.01
3,O1-C2-N3-C4 -9°; C2-N3-C4-C5 60°; O1-C2-C12-N13 -174°; N13 on C14 equatorial; C12 on C19 equatorial; hydrogen bond N3-H···N13 2.20 Å,2.51